**Conformers, computed (gas phase, atoms numbered as in the SMILES, hydrogens last, ±0.1 kcal/mol)**

O=C[C@@H]1CC[C@@H]1C(=O)O

conformer: shape, relative energy (kcal/mol)
1: O1-C2-C3-C4 12°; C5-C6-C7-O8 -120°; C6-C7-O9-H17 -179°, 0.00
2: O1-C2-C3-C4 2°; C5-C6-C7-O8 4°; C6-C7-O9-H17 177°, 0.45
3: O1-C2-C3-C4 -130°; C5-C6-C7-O8 -8°; C6-C7-O9-H17 177°, 0.92
4: O1-C2-C3-C4 129°; C5-C6-C7-O8 127°; C6-C7-O9-H17 -179°, 1.18

CN(C)N(C(=O)O)c1ccc(Cl)cc1

1: C1-N2-N4-C5 -103°; N2-N4-C5-O6 170°; N4-C5-O7-H21 3°; N2-N4-C8-C9 -96°, 0.00
2: C1-N2-N4-C5 57°; N2-N4-C5-O6 7°; N4-C5-O7-H21 178°; N2-N4-C8-C9 39°, 0.70
3: C1-N2-N4-C5 68°; N2-N4-C5-O6 180°; N4-C5-O7-H21 -180°; N2-N4-C8-C9 -180°, 1.49
4: C1-N2-N4-C5 115°; N2-N4-C5-O6 0°; N4-C5-O7-H21 -180°; N2-N4-C8-C9 -89°, 3.39
5: C1-N2-N4-C5 56°; N2-N4-C5-O6 9°; N4-C5-O7-H21 4°; N2-N4-C8-C9 46°, 4.51

O=[N+]([O-])c1ccc(CC[C@@H](Br)C2CC2)cc1

1: O1-N2-C4-C5 179°; C6-C7-C8-C9 75°; C7-C8-C9-C10 58°; C8-C9-C10-Br11 63°; C9-C10-C12-C13 157°, 0.00
2: O1-N2-C4-C5 -180°; C6-C7-C8-C9 89°; C7-C8-C9-C10 179°; C8-C9-C10-Br11 65°; C9-C10-C12-C13 157°, 1.17
3: O1-N2-C4-C5 179°; C6-C7-C8-C9 76°; C7-C8-C9-C10 58°; C8-C9-C10-Br11 62°; C9-C10-C12-C13 -156°, 1.62
4: O1-N2-C4-C5 -1°; C6-C7-C8-C9 126°; C7-C8-C9-C10 -64°; C8-C9-C10-Br11 173°; C9-C10-C12-C13 167°, 1.75
5: O1-N2-C4-C5 -180°; C6-C7-C8-C9 -90°; C7-C8-C9-C10 -178°; C8-C9-C10-Br11 175°; C9-C10-C12-C13 163°, 1.96